Geometry and vibrations of O=C(O)C[C@H]1C[C@@H]1[SiH3], C5H10O2Si, computed (gas phase, Å, at the energy minimum):

Frequencies (harmonic, cm-1): 34, 60, 97, 137, 189, 232, 311, 367, 466, 521, 597, 634, 657, 662, 735, 819, 872, 907, 908, 947, 962, 970, 990, 1004, 1071, 1090, 1121, 1146, 1176, 1229, 1252, 1295, 1304, 1395, 1454, 1463, 1506, 1820, 2239, 2242, 2259, 3045, 3088, 3134, 3138, 3165, 3223, 3772
Zero-point energy: 88.2 kcal/mol
Entropy at 298.15 K (vibrations below 60 cm^-1 counted as 60): 403.8 J/(mol K)
Rotational constants (GHz): 3.248, 0.897, 0.751

18
C5H10O2Si
H -0.3225 0.2160 1.4633
O -3.0854 0.2445 -1.5565
C 0.9276 -1.4158 0.6711
O -1.7716 1.6775 -0.4427
H 2.1542 1.2294 1.9186
H 0.7886 -2.3424 0.1328
H 3.7037 0.7973 0.1358
C -1.3925 -0.6976 -0.2088
H 1.0786 -0.3078 -1.2254
H -3.4743 1.0865 -1.8240
C 1.1409 -0.1588 -0.1531
C -2.0657 0.5464 -0.7236
H 1.4651 -1.5116 1.6035
H -1.1617 -1.3366 -1.0631
H -2.1301 -1.2410 0.3867
Si 2.3022 1.1464 0.4496
C -0.1572 -0.3929 0.5845
H 2.0000 2.4605 -0.1488